## Computed conformers (gas phase, atoms numbered as in the SMILES, hydrogens last, ±0.4 kJ/mol)

### C[C@H]1CN[C@@H](B(O)O)C[C@@H]1O

conformer: shape, ΔE (kJ/mol)
1: N4-C5-B6-O7 160°; C5-B6-O7-H20 -3°; C5-B6-O8-H21 0°; C9-C10-O11-H25 61°; C1 on C2 axial; B6 on C5 equatorial; O11 on C10 axial; hydrogen bond O8-H···N4 2.20 Å, 0.0
2: N4-C5-B6-O7 168°; C5-B6-O7-H20 178°; C5-B6-O8-H21 1°; C9-C10-O11-H25 175°; hydrogen bond O8-H···N4 2.08 Å, 0.9
3: N4-C5-B6-O7 160°; C5-B6-O7-H20 -3°; C5-B6-O8-H21 0°; C9-C10-O11-H25 -65°; C1 on C2 axial; B6 on C5 equatorial; O11 on C10 axial; hydrogen bond O8-H···N4 2.22 Å, 3.2
4: N4-C5-B6-O7 33°; C5-B6-O7-H20 178°; C5-B6-O8-H21 -176°; C9-C10-O11-H25 -176°; C1 on C2 axial; B6 on C5 equatorial; O11 on C10 axial, 15.9

### C[C@H]1CN[C@H](C#N)O1

1: differs in other angles, 0.0
2: differs in other angles, 3.5

### C[C@H]1CN[C@@H](C#N)O1

1: differs in other angles, 0.0
2: differs in other angles, 5.3
3: differs in other angles, 6.1

### C[C@H]1CN[C@H](C(=O)Oc2scc3nccnc23)C1

1: N4-C5-C6-O7 -13°; C5-C6-O8-C9 168°; C6-O8-C9-S10 109°; hydrogen bond N4-H···O7 2.27 Å, 0.0
2: N4-C5-C6-O7 -14°; C5-C6-O8-C9 165°; C6-O8-C9-S10 112°; hydrogen bond N4-H···O7 2.27 Å, 0.0
3: N4-C5-C6-O7 -6°; C5-C6-O8-C9 167°; C6-O8-C9-S10 111°, 2.1
4: N4-C5-C6-O7 -8°; C5-C6-O8-C9 -176°; C6-O8-C9-S10 -107°; hydrogen bond N4-H···O7 2.27 Å, 3.5
5: N4-C5-C6-O7 -152°; C5-C6-O8-C9 -171°; C6-O8-C9-S10 -107°, 8.2